**Computed geometry (isolated molecules, Å, at the energy minimum)**

48
C13H24N4O6S
C -0.28 -4.27 -1.46
O -1.35 -0.10 0.52
H 0.93 1.99 0.98
C -1.19 1.91 1.51
O 0.20 3.38 4.90
H 1.11 -4.71 -4.36
N -0.25 0.44 -1.48
C -0.04 1.88 0.50
O -0.25 2.87 -0.47
S 0.22 2.38 3.88
H -0.25 4.86 -0.69
H 1.34 3.96 1.75
O 1.42 2.04 3.19
H 0.68 -0.16 0.27
H 0.30 -4.27 -0.53
H -1.64 4.60 1.59
C -0.02 -0.67 -2.27
H 2.26 -3.29 -1.92
C 1.60 -3.32 -2.79
C 0.50 4.49 1.30
H -0.47 -1.90 -0.71
N 0.03 -1.86 -1.58
H 0.76 5.55 1.32
H -1.08 1.15 5.22
O 0.12 -0.59 -3.47
H 1.37 4.15 -0.63
H 2.75 -4.90 -3.72
C -1.02 2.87 2.67
H -0.28 -6.43 -1.58
N -0.32 1.01 4.57
C -0.04 -5.57 -2.20
H -0.47 -3.05 -3.22
H -1.94 2.89 3.26
O 1.31 -5.72 -2.58
N -1.35 0.49 1.85
H 1.89 -2.53 -3.48
C -0.15 0.46 -0.08
H -0.68 -5.61 -3.10
C 1.72 -4.68 -3.45
C -0.76 4.30 2.16
H -0.70 4.95 3.03
H -1.33 -4.18 -1.20
H -0.47 0.27 3.89
C 0.37 4.13 -0.18
H -0.35 1.32 -1.96
H -2.06 2.25 0.93
H -2.31 0.31 2.14
C 0.17 -3.10 -2.33

Structure: NS(=O)(=O)[C@H]1CCCO[C@H]2[C@H]1NO[C@H]2NC(=O)NC1CCOCC1

48
C13H24N4O6S
C -1.38 1.85 -0.57
C 3.36 -2.83 1.85
H 2.20 -1.63 3.20
O -5.42 0.74 -2.21
C 3.89 -0.50 2.53
H 3.89 -3.47 3.84
O 5.41 -2.32 3.04
H 3.48 0.43 2.92
N -2.86 0.11 0.13
H -4.01 -2.26 -1.84
O 0.75 0.35 2.70
H -4.48 -1.20 -0.59
H -2.37 3.47 -2.33
C 0.86 -0.14 1.59
H 0.40 0.17 -0.37
C 4.88 -1.09 3.51
H 5.74 -0.43 3.66
H -1.50 2.92 -0.41
H -2.23 -0.65 -0.15
O -2.21 0.68 1.26
H 4.40 -1.25 4.49
H 0.05 3.48 -2.30
C 4.39 -3.28 2.87
O -4.36 -0.75 -3.90
C -1.85 2.87 -3.08
C -2.83 0.60 -2.29
H -2.29 1.14 -4.30
H -0.63 1.89 1.53
N 1.84 -1.01 1.26
H -2.08 -0.17 -2.41
H 1.71 -1.58 0.43
H 3.85 -2.72 0.88
H -1.78 3.50 -3.97
N -0.02 0.15 0.54
C -2.75 1.17 -0.88
H 0.14 2.11 -3.42
C 2.77 -1.49 2.27
C -0.45 2.56 -2.62
H 4.40 -0.28 1.59
N -4.56 -1.46 -1.56
H -3.57 1.87 -0.71
H 4.87 -4.20 2.56
O -0.41 1.61 -1.56
C -2.70 1.65 -3.43
S -4.42 -0.20 -2.58
H 2.57 -3.58 1.76
C -0.98 1.19 0.77
H -3.69 2.00 -3.70

Structure: NS(=O)(=O)[C@H]1CCCO[C@H]2[C@@H]1NO[C@H]2NC(=O)NC1CCOCC1

48
C13H24N4O6S
H 1.19 -5.48 -1.76
C 0.06 -2.05 -3.02
O 1.68 -3.84 -2.82
H 1.37 -4.02 -0.79
H 0.42 0.07 -0.74
H 0.42 -1.95 -0.35
H -1.90 0.60 0.68
O -1.44 1.52 2.48
S 2.19 3.32 0.52
N 3.29 2.13 0.60
N -0.98 -1.65 1.59
C -1.73 3.65 1.31
H 1.94 -2.00 -1.93
H -3.28 2.29 1.94
H 1.00 2.30 2.26
O 0.97 -0.38 1.09
C 0.98 -4.42 -1.73
C -1.44 -2.14 0.37
C -0.24 3.93 1.52
H -2.28 4.59 1.44
C -0.29 -0.39 1.76
H 0.04 4.72 0.81
H 2.92 1.27 0.20
H -0.07 4.33 2.51
H 3.67 2.02 1.52
N 0.92 0.57 0.00
H -1.92 3.34 0.28
H -1.67 -1.81 2.31
H -2.42 3.07 3.27
C -1.04 0.87 1.30
H -0.09 -0.29 2.82
H 2.12 -2.08 -3.68
C -0.80 -2.66 -1.93
N -0.54 -1.98 -0.66
C 1.52 -2.44 -2.85
O 1.87 3.53 -0.85
H -0.28 -2.42 -3.99
H -0.40 2.08 -0.44
O 2.68 4.38 1.34
H -1.86 -2.50 -2.14
C 0.69 2.71 1.30
H -0.89 -4.64 -2.74
C -0.52 -4.16 -1.84
O -2.51 -2.69 0.26
C -2.30 2.63 2.28
H -0.04 -0.96 -3.03
C 0.02 1.63 0.46
H -1.04 -4.59 -0.98

Structure: NS(=O)(=O)[C@H]1CCCO[C@H]2[C@@H]1NO[C@@H]2NC(=O)NC1CCOCC1